Geometry and vibrations, calculated (gas phase, Å, at the energy minimum)

**Cc1cscc1Cc1ccccc1, C12H12S**

25
C12H12S
C -1.9436 -1.2518 -0.4044
C -2.1437 0.0935 0.2203
C -3.1421 0.3997 1.1006
S -3.0793 2.0305 1.6197
C -1.6988 2.3323 0.6547
C -1.3021 1.2251 -0.0406
C -0.1171 1.1835 -0.9589
C 1.0002 0.2867 -0.4714
C 1.7227 -0.4914 -1.3738
C 2.7676 -1.3007 -0.9407
C 3.1021 -1.3429 0.4077
C 2.3843 -0.5727 1.3167
C 1.3402 0.2346 0.8800
H -2.7473 -1.9307 -0.1275
H -1.9221 -1.1778 -1.4926
H -0.9959 -1.6915 -0.0922
H -3.9151 -0.2559 1.4664
H -1.2449 3.3096 0.6421
H 0.2657 2.1983 -1.0869
H -0.4294 0.8428 -1.9488
H 1.4611 -0.4669 -2.4242
H 3.3152 -1.8997 -1.6547
H 3.9112 -1.9736 0.7480
H 2.6355 -0.6029 2.3678
H 0.7756 0.8218 1.5925

Vibrational wavenumbers, cm⁻¹: 25, 37, 63, 136, 188, 216, 246, 282, 299, 376, 410, 468, 474, 553, 564, 608, 632, 690, 708, 722, 741, 790, 804, 832, 861, 876, 879, 915, 956, 989, 1006, 1017, 1019, 1050, 1061, 1100, 1132, 1172, 1179, 1200, 1205, 1221, 1242, 1304, 1342, 1369, 1413, 1427, 1475, 1486, 1491, 1495, 1506, 1532, 1605, 1633, 1653, 3030, 3034, 3071, 3097, 3127, 3168, 3175, 3186, 3195, 3206, 3238, 3240
Zero-point energy: 535.0 kJ/mol
Entropy at 298.15 K (vibrations below 60 cm^-1 counted as 60): 448.2 J/(mol K)
Rotational constants (GHz): 1.657, 0.393, 0.377

**Cc1cscc1F, C5H5FS**

12
C5H5FS
C 1.5112 0.8241 -0.1986
C 0.1506 0.2589 0.0492
C -0.8949 0.8852 0.6656
S -2.2946 -0.0985 0.7633
C -1.5173 -1.4003 -0.0306
C -0.2406 -1.0515 -0.3377
F 0.6178 -1.8675 -0.9627
H 1.7379 0.8390 -1.2638
H 2.2756 0.2198 0.2883
H 1.5800 1.8397 0.1836
H -0.9102 1.8838 1.0686
H -2.0155 -2.3329 -0.2251

Vibrational wavenumbers, cm⁻¹: 109, 212, 241, 283, 426, 475, 548, 587, 638, 712, 792, 799, 869, 889, 1015, 1065, 1143, 1191, 1225, 1421, 1437, 1490, 1506, 1516, 1620, 3047, 3113, 3137, 3247, 3271
Zero-point energy: 227.4 kJ/mol
Entropy at 298.15 K (vibrations below 60 cm^-1 counted as 60): 339.0 J/(mol K)
Rotational constants (GHz): 3.710, 2.066, 1.338

**Cc1cscc1N, C5H7NS**

14
C5H7NS
C 1.3594 1.0480 -0.4830
C -0.0259 0.5855 -0.1621
C -1.1610 1.3334 -0.2861
S -2.5635 0.4821 0.1947
C -1.6487 -0.9212 0.5638
C -0.3150 -0.7276 0.3312
N 0.7087 -1.6455 0.6055
H 1.3557 2.0854 -0.8084
H 2.0087 0.9625 0.3890
H 1.8035 0.4512 -1.2829
H -1.2344 2.3513 -0.6310
H -2.1320 -1.8082 0.9368
H 0.3806 -2.5937 0.6941
H 1.4638 -1.6032 -0.0614

Vibrational wavenumbers, cm⁻¹: 158, 203, 235, 260, 281, 405, 470, 551, 581, 640, 671, 741, 787, 795, 878, 886, 1010, 1061, 1105, 1153, 1224, 1256, 1415, 1452, 1492, 1507, 1517, 1622, 1665, 3026, 3086, 3131, 3242, 3245, 3548, 3647
Zero-point energy: 292.8 kJ/mol
Entropy at 298.15 K (vibrations below 60 cm^-1 counted as 60): 345.1 J/(mol K)
Rotational constants (GHz): 3.735, 2.071, 1.346

**Cc1cscc1O, C5H6OS**

13
C5H6OS
C -1.4329 -0.2756 1.0617
C -0.1765 -0.3836 0.2601
C 0.6077 -1.4927 0.1296
S 1.9662 -1.2306 -0.8789
C 1.5137 0.4006 -1.1577
C 0.3617 0.7034 -0.4916
O -0.2952 1.8992 -0.4785
H -2.2772 -0.0171 0.4232
H -1.3466 0.5076 1.8139
H -1.6524 -1.2155 1.5626
H 0.4499 -2.4579 0.5812
H 2.1068 1.0412 -1.7884
H 0.1748 2.5210 -1.0372

Vibrational wavenumbers, cm⁻¹: 122, 211, 251, 270, 320, 424, 472, 550, 590, 638, 705, 788, 794, 872, 888, 1014, 1065, 1140, 1163, 1218, 1284, 1420, 1464, 1488, 1510, 1522, 1624, 3044, 3109, 3134, 3244, 3246, 3852
Zero-point energy: 259.8 kJ/mol
Entropy at 298.15 K (vibrations below 60 cm^-1 counted as 60): 343.6 J/(mol K)
Rotational constants (GHz): 3.773, 2.081, 1.352

**Clc1ccsc1, C4H3ClS**

9
C4H3ClS
Cl 1.7449 1.7838 -0.7888
C 0.5572 0.7010 -0.1736
C 0.3519 -0.5979 -0.7107
C -0.6471 -1.2540 -0.0531
S -1.3224 -0.3030 1.1982
C -0.2728 1.0044 0.8648
H 0.9194 -1.0042 -1.5320
H -1.0188 -2.2470 -0.2379
H -0.3122 1.9169 1.4330

Vibrational wavenumbers, cm⁻¹: 210, 284, 432, 463, 604, 641, 684, 784, 834, 875, 896, 911, 1095, 1124, 1231, 1402, 1438, 1549, 3236, 3260, 3266
Zero-point energy: 150.8 kJ/mol
Entropy at 298.15 K (vibrations below 60 cm^-1 counted as 60): 314.4 J/(mol K)
Rotational constants (GHz): 7.198, 1.515, 1.251

**FC(F)(F)c1cscc1-c1ccccc1, C11H7F3S**

22
C11H7F3S
F -1.1933 -1.9484 1.1197
C -0.1986 -2.5260 0.4412
F 0.0166 -3.7265 0.9920
F -0.6545 -2.7528 -0.8016
C 1.0431 -1.6957 0.4503
C 2.2597 -2.2400 0.7507
S 3.4930 -1.0679 0.7347
C 2.3891 0.1710 0.3310
C 1.1033 -0.2847 0.2013
C -0.0217 0.6161 -0.1266
C -0.8917 0.3454 -1.1844
C -1.9184 1.2295 -1.4926
C -2.0875 2.3947 -0.7528
C -1.2235 2.6732 0.3000
C -0.1978 1.7888 0.6115
H 2.4707 -3.2660 0.9969
H 2.7300 1.1825 0.1854
H -0.7593 -0.5507 -1.7727
H -2.5836 1.0090 -2.3155
H -2.8874 3.0799 -0.9947
H -1.3516 3.5736 0.8838
H 0.4634 1.9950 1.4424

Vibrational wavenumbers, cm⁻¹: 33, 52, 80, 106, 136, 174, 269, 275, 309, 368, 391, 412, 440, 502, 528, 590, 597, 626, 634, 699, 704, 711, 752, 767, 789, 832, 862, 884, 895, 939, 960, 992, 1008, 1018, 1051, 1090, 1101, 1172, 1174, 1182, 1203, 1212, 1261, 1301, 1316, 1357, 1414, 1481, 1491, 1543, 1585, 1628, 1655, 3180, 3187, 3197, 3207, 3214, 3246, 3262
Zero-point energy: 401.0 kJ/mol
Entropy at 298.15 K (vibrations below 60 cm^-1 counted as 60): 462.8 J/(mol K)
Rotational constants (GHz): 0.781, 0.441, 0.315